Computed binding of pairs of molecules (isolated molecules, best geometry found, against the relaxed molecules far apart, ±0.004 eV)

| pair | energy gained on contact (eV) | closest contact |
| --- | --- | --- |
| Br/C=C/Br with C1CCOC1 (tetrahydrofuran) | 0.238 | H···O 2.14 Å |